**Bond dissociation enthalpy by substituent (calculated, isolated molecules, 298.15 K, from a machine-learned potential, ±2 kJ/mol)**

| substituent | molecule | product | bond dissociation enthalpy (kJ/mol) |
| --- | --- | --- | --- |
| benzyl | NC(=O)COC(=O)C(N)Cc1ccccc1 | NC(=O)[CH]OC(=O)C(N)Cc1ccccc1 + [H] | 391 |
| ethynyl | C#CC(N)C(=O)OCC(N)=O | C#CC(N)C(=O)O[CH]C(N)=O + [H] | 394 |
| trifluoromethyl | NC(=O)COC(=O)C(N)C(F)(F)F | NC(=O)[CH]OC(=O)C(N)C(F)(F)F + [H] | 395 |
| phenyl | NC(=O)COC(=O)C(N)c1ccccc1 | NC(=O)[CH]OC(=O)C(N)c1ccccc1 + [H] | 396 |
| amino | NC(=O)COC(=O)C(N)N | NC(=O)[CH]OC(=O)C(N)N + [H] | 397 |
| mercapto | NC(=O)COC(=O)C(N)S | NC(=O)[CH]OC(=O)C(N)S + [H] | 398 |
| methoxycarbonyl | COC(=O)C(N)C(=O)OCC(N)=O | COC(=O)C(N)C(=O)O[CH]C(N)=O + [H] | 400 |
| carbamoyl | NC(=O)COC(=O)C(N)C(N)=O | NC(=O)[CH]OC(=O)C(N)C(N)=O + [H] | 406 |
| acetyl | CC(=O)C(N)C(=O)OCC(N)=O | CC(=O)C(N)C(=O)O[CH]C(N)=O + [H] | 407 |
| methylthio | CSC(N)C(=O)OCC(N)=O | CSC(N)C(=O)O[CH]C(N)=O + [H] | 407 |
| aminomethyl | NCC(N)C(=O)OCC(N)=O | NCC(N)C(=O)O[CH]C(N)=O + [H] | 410 |
| hydroxymethyl | NC(=O)COC(=O)C(N)CO | NC(=O)[CH]OC(=O)C(N)CO + [H] | 412 |

| substituent | molecule | product | bond dissociation enthalpy (kJ/mol) |
| --- | --- | --- | --- |
| carbamoyl | CC(=O)Nc1cccc(C(N)=O)c1 | CC(=O)Nc1[c]ccc(C(N)=O)c1 + [H] | 474 |
| tert-butyl | CC(=O)Nc1cccc(C(C)(C)C)c1 | CC(=O)Nc1[c]ccc(C(C)(C)C)c1 + [H] | 474 |
| vinyl | C=Cc1cccc(NC(C)=O)c1 | C=Cc1cc[c]c(NC(C)=O)c1 + [H] | 474 |
| formyl | CC(=O)Nc1cccc(C=O)c1 | CC(=O)Nc1[c]ccc(C=O)c1 + [H] | 474 |
| carboxy | CC(=O)Nc1cccc(C(=O)O)c1 | CC(=O)Nc1[c]ccc(C(=O)O)c1 + [H] | 474 |
| aminomethyl | CC(=O)Nc1cccc(CN)c1 | CC(=O)Nc1[c]ccc(CN)c1 + [H] | 475 |
| trifluoromethyl | CC(=O)Nc1cccc(C(F)(F)F)c1 | CC(=O)Nc1[c]ccc(C(F)(F)F)c1 + [H] | 475 |
| cyano | CC(=O)Nc1cccc(C#N)c1 | CC(=O)Nc1[c]ccc(C#N)c1 + [H] | 475 |
| bromo | CC(=O)Nc1cccc(Br)c1 | CC(=O)Nc1[c]ccc(Br)c1 + [H] | 476 |
| chloro | CC(=O)Nc1cccc(Cl)c1 | CC(=O)Nc1[c]ccc(Cl)c1 + [H] | 476 |
| methoxy | COc1cccc(NC(C)=O)c1 | COc1cc[c]c(NC(C)=O)c1 + [H] | 477 |
| dimethylamino | CC(=O)Nc1cccc(N(C)C)c1 | CC(=O)Nc1[c]ccc(N(C)C)c1 + [H] | 478 |

| substituent | molecule | product | bond dissociation enthalpy (kJ/mol) |
| --- | --- | --- | --- |
| methoxy | COCOC(=O)C(N)Cc1ccccc1 | COCOC(=O)C([NH])Cc1ccccc1 + [H] | 422 |
| hydroxy | NC(Cc1ccccc1)C(=O)OCO | [NH]C(Cc1ccccc1)C(=O)OCO + [H] | 423 |
| dimethylamino | CN(C)COC(=O)C(N)Cc1ccccc1 | CN(C)COC(=O)C([NH])Cc1ccccc1 + [H] | 423 |
| tert-butyl | CC(C)(C)COC(=O)C(N)Cc1ccccc1 | CC(C)(C)COC(=O)C([NH])Cc1ccccc1 + [H] | 423 |
| carboxy | NC(Cc1ccccc1)C(=O)OCC(=O)O | [NH]C(Cc1ccccc1)C(=O)OCC(=O)O + [H] | 423 |
| vinyl | C=CCOC(=O)C(N)Cc1ccccc1 | C=CCOC(=O)C([NH])Cc1ccccc1 + [H] | 423 |
| H | COC(=O)C(N)Cc1ccccc1 | COC(=O)C([NH])Cc1ccccc1 + [H] | 423 |
| ethynyl | C#CCOC(=O)C(N)Cc1ccccc1 | C#CCOC(=O)C([NH])Cc1ccccc1 + [H] | 423 |
| methylthio | CSCOC(=O)C(N)Cc1ccccc1 | CSCOC(=O)C([NH])Cc1ccccc1 + [H] | 424 |
| bromo | NC(Cc1ccccc1)C(=O)OCBr | [NH]C(Cc1ccccc1)C(=O)OCBr + [H] | 427 |
| cyano | N#CCOC(=O)C(N)Cc1ccccc1 | N#CCOC(=O)C([NH])Cc1ccccc1 + [H] | 427 |
| fluoro | NC(Cc1ccccc1)C(=O)OCF | [NH]C(Cc1ccccc1)C(=O)OCF + [H] | 430 |